# Electron affinities of radicals (calculated, isolated molecules, 298.15 K, from a machine-learned potential, ±0.5 kcal/mol)

radical: anion; electron affinity (kcal/mol)
[O]N=COC1CCC1: [O-]N=COC1CCC1; 37.6
[O]N=COc1nnon1: [O-]N=COc1nnon1; 58.3